**Computed proton affinities of O=C(Br)CC1CCC1 (isolated molecules, 298.15 K, ±0.5 kcal/mol)**

| ion formed | atom | proton affinity (kcal/mol) |
| --- | --- | --- |
| [OH+]=C(Br)CC1CCC1 | O | 182.8 |